# Bond lengths and angles of C=CCC=C=COc1ccccc1 (calculated, isolated molecules, atoms numbered as in the SMILES, hydrogens last)

{"bond": "C1=C2", "length_angstrom": 1.332}
{"bond": "C2-C3", "length_angstrom": 1.506}
{"bond": "C3-C4", "length_angstrom": 1.502}
{"bond": "C4=C5", "length_angstrom": 1.309}
{"bond": "C5=C6", "length_angstrom": 1.309}
{"bond": "C6-O7", "length_angstrom": 1.379}
{"bond": "O7-C8", "length_angstrom": 1.383}
{"bond": "C8:C9", "length_angstrom": 1.386}
{"bond": "C9:C10", "length_angstrom": 1.392}
{"bond": "C10:C11", "length_angstrom": 1.390}
{"bond": "C11:C12", "length_angstrom": 1.392}
{"bond": "C12:C13", "length_angstrom": 1.390}
{"bond": "C13:C8", "length_angstrom": 1.389}

{"angle": "C1-C2-C3", "value_degrees": 125.2}
{"angle": "C2-C3-C4", "value_degrees": 113.4}
{"angle": "C3-C4-C5", "value_degrees": 124.1}
{"angle": "C4-C5-C6", "value_degrees": 179.5}
{"angle": "C5-C6-O7", "value_degrees": 125.6}
{"angle": "C6-O7-C8", "value_degrees": 115.6}
{"angle": "O7-C8-C9", "value_degrees": 118.8}
{"angle": "O7-C8-C13", "value_degrees": 119.9}
{"angle": "C9-C8-C13", "value_degrees": 121.2}
{"angle": "C8-C9-C10", "value_degrees": 119.2}
{"angle": "C9-C10-C11", "value_degrees": 120.3}
{"angle": "C10-C11-C12", "value_degrees": 119.9}
{"angle": "C11-C12-C13", "value_degrees": 120.3}
{"angle": "C12-C13-C8", "value_degrees": 119.2}